# Bond lengths and angles of CN(C(=O)c1ccn(C)n1)c1cc[nH]c1, computed (gas phase, atoms numbered as in the SMILES, hydrogens last)

bond,length (Å)
C1-N2,1.455
N2-C3,1.363
C3=O4,1.225
C3-C5,1.490
C5:C6,1.408
C6:C7,1.374
C7:N8,1.354
N8-C9,1.444
N8:N10,1.338
N2-C11,1.410
C11:C12,1.427
C12:C13,1.372
C13:N14,1.362
N14:C15,1.371
N10:C5,1.337
C15:C11,1.381
C1-H16,1.080
C1-H17,1.089
C1-H18,1.090
C6-H19,1.074
C7-H20,1.076
C9-H21,1.086
C9-H22,1.086
C9-H23,1.087
C12-H24,1.075
C13-H25,1.074
N14-H26,1.001
C15-H27,1.070

angle,value (degrees)
C1-N2-C3,124.1
C1-N2-C11,115.6
C3-N2-C11,120.3
N2-C3-O4,122.3
N2-C3-C5,120.4
O4-C3-C5,117.3
C3-C5-C6,122.8
C3-C5-N10,125.6
C6-C5-N10,111.3
C5-C6-C7,104.4
C6-C7-N8,106.9
C7-N8-C9,127.8
C7-N8-N10,112.5
C9-N8-N10,119.6